# Geometry, computed (gas phase, Å, at the energy minimum)

## CO[C@H](Oc1cnc[nH]1)[C@]12CCCC[C@H]1c1cccnc1O2, C16H19N3O3

41
C16H19N3O3
C 1.722 -1.470 2.672
O 1.173 -1.604 1.368
C 0.227 -0.640 1.082
O -0.922 -0.813 1.908
C -1.293 0.276 2.626
C -1.232 0.535 3.965
N -1.782 1.772 4.225
C -2.154 2.240 3.058
N -1.887 1.371 2.047
C -0.182 -0.792 -0.389
C -0.852 -2.131 -0.624
C -0.991 -2.496 -2.095
C 0.362 -2.412 -2.789
C 0.858 -0.975 -2.744
C 1.012 -0.440 -1.310
C 0.896 1.058 -1.319
C 1.726 2.099 -1.668
C 1.188 3.394 -1.631
C -0.133 3.573 -1.258
N -0.962 2.567 -0.909
C -0.418 1.376 -0.965
O -1.146 0.279 -0.624
H 2.526 -2.195 2.747
H 0.969 -1.673 3.432
H 2.119 -0.462 2.819
H 0.627 0.366 1.269
H -0.845 -0.097 4.744
H -2.616 3.196 2.883
H -2.058 1.499 1.062
H -0.240 -2.884 -0.124
H -1.817 -2.114 -0.118
H -1.692 -1.817 -2.587
H -1.407 -3.500 -2.174
H 1.074 -3.077 -2.291
H 0.285 -2.740 -3.826
H 0.136 -0.346 -3.272
H 1.812 -0.859 -3.260
H 1.933 -0.812 -0.863
H 2.754 1.932 -1.959
H 1.791 4.251 -1.887
H -0.561 4.565 -1.220

Rotational constants (GHz): 0.391, 0.272, 0.202

## CO[C@H](Oc1cnc[nH]1)[C@@]12CCCC[C@@H]1c1cccnc1O2, C16H19N3O3

41
C16H19N3O3
C -0.223 -3.768 -0.006
O -0.806 -2.482 0.153
C -0.089 -1.481 -0.469
O 1.180 -1.317 0.171
C 2.268 -1.402 -0.638
C 3.082 -2.453 -0.955
N 4.100 -2.023 -1.777
C 3.891 -0.739 -1.944
N 2.790 -0.304 -1.277
C -0.889 -0.188 -0.344
C -2.197 -0.273 -1.102
C -2.979 1.043 -1.066
C -2.925 1.730 0.313
C -2.494 0.763 1.409
C -1.077 0.244 1.141
C -0.033 1.314 1.267
C 0.465 2.035 2.326
C 1.491 2.955 2.061
C 1.966 3.087 0.769
N 1.488 2.390 -0.284
C 0.507 1.568 0.007
O -0.060 0.826 -0.973
H -0.064 -3.990 -1.064
H 0.727 -3.830 0.523
H -0.924 -4.481 0.415
H 0.097 -1.712 -1.525
H 3.000 -3.476 -0.632
H 4.499 -0.077 -2.536
H 2.433 0.641 -1.236
H -1.995 -0.566 -2.133
H -2.775 -1.079 -0.649
H -2.584 1.717 -1.824
H -4.012 0.831 -1.340
H -3.892 2.167 0.556
H -2.211 2.556 0.284
H -3.184 -0.082 1.465
H -2.512 1.254 2.384
H -0.856 -0.601 1.793
H 0.095 1.892 3.332
H 1.926 3.544 2.854
H 2.775 3.769 0.549

Rotational constants (GHz): 0.408, 0.282, 0.203

## CO/C(S)=C(/Cl)c1ccc2[nH]nnc2c1[C@H](F)[C@H](O)S(N)(=O)=O, C11H12ClFN4O4S2

35
C11H12ClFN4O4S2
C 0.844 -0.967 3.437
O 1.453 -1.920 2.558
C 2.372 -1.375 1.713
S 3.950 -1.195 2.461
C 2.011 -1.088 0.452
Cl 3.175 -0.511 -0.696
C 0.627 -1.290 -0.039
C 0.245 -2.611 -0.387
C -1.022 -2.923 -0.821
C -1.921 -1.854 -0.892
N -3.225 -1.749 -1.253
N -3.654 -0.477 -1.150
N -2.677 0.254 -0.732
C -1.569 -0.546 -0.558
C -0.264 -0.229 -0.134
C 0.144 1.170 0.239
F -0.894 1.795 0.909
C 0.633 2.049 -0.905
O 1.102 3.236 -0.332
S -0.534 2.453 -2.233
N -1.926 2.962 -1.600
O -0.788 1.246 -2.947
O 0.089 3.581 -2.861
H 0.245 -1.540 4.136
H 0.204 -0.288 2.871
H 1.604 -0.401 3.975
H 4.500 -0.470 1.481
H 0.987 -3.391 -0.291
H -1.299 -3.934 -1.080
H -3.865 -2.452 -1.575
H 0.985 1.124 0.933
H 1.417 1.498 -1.436
H 1.301 3.836 -1.061
H -1.822 3.802 -1.050
H -2.429 2.206 -1.133

Rotational constants (GHz): 0.300, 0.175, 0.137

## CO/C(S)=C(\Cl)c1ccc2[nH]nnc2c1[C@H](F)[C@H](O)S(N)(=O)=O, C11H12ClFN4O4S2

35
C11H12ClFN4O4S2
C -3.338 -1.665 -3.228
O -2.590 -0.490 -2.898
C -1.919 -0.599 -1.723
S -2.870 0.022 -0.375
C -0.671 -1.091 -1.651
Cl 0.101 -1.649 -3.104
C 0.105 -1.261 -0.405
C -0.046 -2.482 0.302
C 0.627 -2.746 1.471
C 1.466 -1.725 1.931
N 2.235 -1.576 3.040
N 2.816 -0.363 3.065
N 2.466 0.285 2.005
C 1.630 -0.515 1.256
C 0.950 -0.261 0.049
C 1.141 1.007 -0.739
F 2.433 1.473 -0.546
C 0.176 2.176 -0.483
O 0.576 3.290 -1.210
S -0.079 2.613 1.253
N 1.421 3.072 1.689
O -0.898 3.777 1.319
O -0.493 1.405 1.907
H -3.847 -1.445 -4.160
H -4.068 -1.880 -2.447
H -2.668 -2.514 -3.359
H -1.938 -0.107 0.580
H -0.719 -3.222 -0.109
H 0.504 -3.679 2.000
H 2.399 -2.210 3.800
H 1.044 0.786 -1.803
H -0.822 1.887 -0.818
H 1.460 3.526 -0.906
H 1.397 3.863 2.315
H 2.017 2.296 1.979

Rotational constants (GHz): 0.286, 0.193, 0.152

## CO/C(S)=C(\Cl)c1ccc2[nH]nnc2c1[C@H](F)[C@@H](O)S(N)(=O)=O, C11H12ClFN4O4S2

35
C11H12ClFN4O4S2
C -1.026 -1.172 4.096
O 0.374 -0.954 3.888
C 0.675 -0.705 2.587
S 1.100 -2.189 1.733
C 0.670 0.537 2.080
Cl 0.296 1.868 3.125
C 1.090 0.893 0.707
C 2.474 1.165 0.521
C 3.018 1.508 -0.695
C 2.116 1.580 -1.762
N 2.228 1.850 -3.088
N 1.038 1.759 -3.706
N 0.143 1.448 -2.825
C 0.756 1.329 -1.600
C 0.202 0.979 -0.356
C -1.283 0.741 -0.267
F -1.782 1.320 0.884
C -1.708 -0.722 -0.234
O -3.107 -0.747 -0.234
S -1.140 -1.706 -1.645
N -1.625 -0.960 -2.992
O -1.895 -2.914 -1.535
O 0.289 -1.713 -1.639
H -1.146 -1.378 5.154
H -1.366 -2.027 3.511
H -1.590 -0.281 3.821
H 1.179 -1.682 0.494
H 3.115 1.088 1.389
H 4.074 1.702 -0.809
H 3.040 2.076 -3.635
H -1.777 1.226 -1.110
H -1.273 -1.219 0.639
H -3.374 -1.673 -0.213
H -1.158 -0.073 -3.175
H -2.627 -0.953 -3.108

Rotational constants (GHz): 0.281, 0.205, 0.157

## CO[C@H](S)[Si@@](C)(CC#N)c1ncns1, C7H11N3OS2Si

25
C7H11N3OS2Si
C -1.992 2.489 0.846
O -0.953 1.797 0.167
C -0.143 1.022 1.021
S 0.981 1.983 2.086
Si 0.782 -0.190 -0.079
C 2.057 0.628 -1.146
C 1.549 -1.545 0.983
C 0.591 -2.018 1.968
N -0.218 -2.331 2.734
C -0.509 -1.026 -1.144
N -0.300 -2.222 -1.670
C -1.400 -2.585 -2.389
N -2.428 -1.771 -2.457
S -2.053 -0.433 -1.579
H -1.576 3.173 1.587
H -2.540 3.049 0.095
H -2.660 1.779 1.337
H -0.755 0.465 1.742
H 1.767 2.437 1.101
H 1.610 1.455 -1.699
H 2.447 -0.090 -1.868
H 2.893 1.011 -0.560
H 2.437 -1.169 1.492
H 1.839 -2.370 0.331
H -1.425 -3.536 -2.899

Rotational constants (GHz): 0.651, 0.394, 0.326